# Bond lengths and angles (computed, gas phase, atoms numbered as in the SMILES, hydrogens last)

## C[C@@H]1CCN[C@H](C)C1

{"bond": "C1-C2", "length_angstrom": 1.520}
{"bond": "C2-C3", "length_angstrom": 1.526}
{"bond": "C3-C4", "length_angstrom": 1.519}
{"bond": "C4-N5", "length_angstrom": 1.458}
{"bond": "N5-C6", "length_angstrom": 1.459}
{"bond": "C6-C7", "length_angstrom": 1.516}
{"bond": "C6-C8", "length_angstrom": 1.522}
{"bond": "C8-C2", "length_angstrom": 1.526}

{"angle": "C1-C2-C3", "value_degrees": 111.5}
{"angle": "C1-C2-C8", "value_degrees": 111.4}
{"angle": "C3-C2-C8", "value_degrees": 109.6}
{"angle": "C2-C3-C4", "value_degrees": 111.0}
{"angle": "C3-C4-N5", "value_degrees": 109.4}
{"angle": "C4-N5-C6", "value_degrees": 112.1}
{"angle": "N5-C6-C7", "value_degrees": 109.4}
{"angle": "N5-C6-C8", "value_degrees": 108.3}
{"angle": "C7-C6-C8", "value_degrees": 111.8}
{"angle": "C6-C8-C2", "value_degrees": 112.0}

## C[C@@H]1CCN[C@@H](CO)N1C(N)=O

{"bond": "C1-C2", "length_angstrom": 1.525}
{"bond": "C2-C3", "length_angstrom": 1.529}
{"bond": "C3-C4", "length_angstrom": 1.523}
{"bond": "C4-N5", "length_angstrom": 1.464}
{"bond": "N5-C6", "length_angstrom": 1.454}
{"bond": "C6-C7", "length_angstrom": 1.518}
{"bond": "C7-O8", "length_angstrom": 1.423}
{"bond": "C6-N9", "length_angstrom": 1.470}
{"bond": "N9-C10", "length_angstrom": 1.385}
{"bond": "C10-N11", "length_angstrom": 1.376}
{"bond": "C10=O12", "length_angstrom": 1.222}
{"bond": "N9-C2", "length_angstrom": 1.473}

{"angle": "C1-C2-C3", "value_degrees": 113.4}
{"angle": "C1-C2-N9", "value_degrees": 112.4}
{"angle": "C3-C2-N9", "value_degrees": 109.0}
{"angle": "C2-C3-C4", "value_degrees": 112.4}
{"angle": "C3-C4-N5", "value_degrees": 111.6}
{"angle": "C4-N5-C6", "value_degrees": 110.3}
{"angle": "N5-C6-C7", "value_degrees": 108.5}
{"angle": "N5-C6-N9", "value_degrees": 111.0}
{"angle": "C7-C6-N9", "value_degrees": 118.2}
{"angle": "C6-C7-O8", "value_degrees": 113.2}
{"angle": "C6-N9-C10", "value_degrees": 129.2}
{"angle": "C6-N9-C2", "value_degrees": 112.8}
{"angle": "C10-N9-C2", "value_degrees": 114.8}
{"angle": "N9-C10-N11", "value_degrees": 117.4}

## C[C@@H]1CCN[C@H](NC(=O)n2cnc(F)n2)[C@@H]1/C=N/O

{"bond": "C1-C2", "length_angstrom": 1.522}
{"bond": "C2-C3", "length_angstrom": 1.526}
{"bond": "C3-C4", "length_angstrom": 1.526}
{"bond": "C4-N5", "length_angstrom": 1.461}
{"bond": "N5-C6", "length_angstrom": 1.455}
{"bond": "C6-N7", "length_angstrom": 1.443}
{"bond": "N7-C8", "length_angstrom": 1.340}
{"bond": "C8=O9", "length_angstrom": 1.208}
{"bond": "C8-N10", "length_angstrom": 1.431}
{"bond": "N10:C11", "length_angstrom": 1.347}
{"bond": "C11:N12", "length_angstrom": 1.318}
{"bond": "N12:C13", "length_angstrom": 1.348}
{"bond": "C13-F14", "length_angstrom": 1.307}
{"bond": "C13:N15", "length_angstrom": 1.309}
{"bond": "C6-C16", "length_angstrom": 1.537}
{"bond": "C16-C17", "length_angstrom": 1.499}
{"bond": "C17=N18", "length_angstrom": 1.274}
{"bond": "N18-O19", "length_angstrom": 1.399}
{"bond": "C16-C2", "length_angstrom": 1.545}
{"bond": "N15:N10", "length_angstrom": 1.364}

{"angle": "C1-C2-C3", "value_degrees": 112.0}
{"angle": "C1-C2-C16", "value_degrees": 113.1}
{"angle": "C3-C2-C16", "value_degrees": 110.1}
{"angle": "C2-C3-C4", "value_degrees": 111.0}
{"angle": "C3-C4-N5", "value_degrees": 113.4}
{"angle": "C4-N5-C6", "value_degrees": 111.0}
{"angle": "N5-C6-N7", "value_degrees": 110.3}
{"angle": "N5-C6-C16", "value_degrees": 114.3}
{"angle": "N7-C6-C16", "value_degrees": 111.4}
{"angle": "C6-N7-C8", "value_degrees": 120.9}
{"angle": "N7-C8-O9", "value_degrees": 128.5}
{"angle": "N7-C8-N10", "value_degrees": 112.3}
{"angle": "O9-C8-N10", "value_degrees": 119.2}
{"angle": "C8-N10-C11", "value_degrees": 126.6}

## C[C@@H]1CCN[C@H](OC(=O)[C@@H]2C[C@@H]2C(=O)O)C1

{"bond": "C1-C2", "length_angstrom": 1.527}
{"bond": "C2-C3", "length_angstrom": 1.531}
{"bond": "C3-C4", "length_angstrom": 1.520}
{"bond": "C4-N5", "length_angstrom": 1.462}
{"bond": "N5-C6", "length_angstrom": 1.418}
{"bond": "C6-O7", "length_angstrom": 1.480}
{"bond": "O7-C8", "length_angstrom": 1.335}
{"bond": "C8=O9", "length_angstrom": 1.209}
{"bond": "C8-C10", "length_angstrom": 1.483}
{"bond": "C10-C11", "length_angstrom": 1.513}
{"bond": "C11-C12", "length_angstrom": 1.481}
{"bond": "C12-C13", "length_angstrom": 1.495}
{"bond": "C13=O14", "length_angstrom": 1.200}
{"bond": "C13-O15", "length_angstrom": 1.349}
{"bond": "C6-C16", "length_angstrom": 1.518}
{"bond": "C16-C2", "length_angstrom": 1.532}
{"bond": "C12-C10", "length_angstrom": 1.515}

{"angle": "C1-C2-C3", "value_degrees": 112.0}
{"angle": "C1-C2-C16", "value_degrees": 113.3}
{"angle": "C3-C2-C16", "value_degrees": 109.3}
{"angle": "C2-C3-C4", "value_degrees": 111.5}
{"angle": "C3-C4-N5", "value_degrees": 109.1}
{"angle": "C4-N5-C6", "value_degrees": 114.8}
{"angle": "N5-C6-O7", "value_degrees": 108.9}
{"angle": "N5-C6-C16", "value_degrees": 111.5}
{"angle": "O7-C6-C16", "value_degrees": 109.7}
{"angle": "C6-O7-C8", "value_degrees": 116.1}
{"angle": "O7-C8-O9", "value_degrees": 124.7}
{"angle": "O7-C8-C10", "value_degrees": 111.3}
{"angle": "O9-C8-C10", "value_degrees": 124.0}
{"angle": "C8-C10-C11", "value_degrees": 117.6}

## C[C@@H]1CCN[C@H](OC(=O)[C@@H]2C[C@H]2C(=O)O)C1

{"bond": "C1-C2", "length_angstrom": 1.520}
{"bond": "C2-C3", "length_angstrom": 1.525}
{"bond": "C3-C4", "length_angstrom": 1.519}
{"bond": "C4-N5", "length_angstrom": 1.462}
{"bond": "N5-C6", "length_angstrom": 1.442}
{"bond": "C6-O7", "length_angstrom": 1.440}
{"bond": "O7-C8", "length_angstrom": 1.339}
{"bond": "C8=O9", "length_angstrom": 1.208}
{"bond": "C8-C10", "length_angstrom": 1.483}
{"bond": "C10-C11", "length_angstrom": 1.496}
{"bond": "C11-C12", "length_angstrom": 1.498}
{"bond": "C12-C13", "length_angstrom": 1.478}
{"bond": "C13=O14", "length_angstrom": 1.205}
{"bond": "C13-O15", "length_angstrom": 1.346}
{"bond": "C6-C16", "length_angstrom": 1.514}
{"bond": "C16-C2", "length_angstrom": 1.527}
{"bond": "C12-C10", "length_angstrom": 1.518}

{"angle": "C1-C2-C3", "value_degrees": 111.9}
{"angle": "C1-C2-C16", "value_degrees": 111.1}
{"angle": "C3-C2-C16", "value_degrees": 109.3}
{"angle": "C2-C3-C4", "value_degrees": 110.7}
{"angle": "C3-C4-N5", "value_degrees": 109.5}
{"angle": "C4-N5-C6", "value_degrees": 111.2}
{"angle": "N5-C6-O7", "value_degrees": 104.8}
{"angle": "N5-C6-C16", "value_degrees": 110.1}
{"angle": "O7-C6-C16", "value_degrees": 110.9}
{"angle": "C6-O7-C8", "value_degrees": 116.2}
{"angle": "O7-C8-O9", "value_degrees": 124.8}
{"angle": "O7-C8-C10", "value_degrees": 111.0}
{"angle": "O9-C8-C10", "value_degrees": 124.2}
{"angle": "C8-C10-C11", "value_degrees": 116.9}

## C[C@@H]1CCN[C@@H](OC(F)(F)F)N1

{"bond": "C1-C2", "length_angstrom": 1.514}
{"bond": "C2-C3", "length_angstrom": 1.520}
{"bond": "C3-C4", "length_angstrom": 1.518}
{"bond": "C4-N5", "length_angstrom": 1.463}
{"bond": "N5-C6", "length_angstrom": 1.407}
{"bond": "C6-O7", "length_angstrom": 1.542}
{"bond": "O7-C8", "length_angstrom": 1.319}
{"bond": "C8-F9", "length_angstrom": 1.352}
{"bond": "C8-F10", "length_angstrom": 1.347}
{"bond": "C8-F11", "length_angstrom": 1.326}
{"bond": "C6-N12", "length_angstrom": 1.407}
{"bond": "N12-C2", "length_angstrom": 1.464}

{"angle": "C1-C2-C3", "value_degrees": 112.3}
{"angle": "C1-C2-N12", "value_degrees": 108.9}
{"angle": "C3-C2-N12", "value_degrees": 107.7}
{"angle": "C2-C3-C4", "value_degrees": 110.2}
{"angle": "C3-C4-N5", "value_degrees": 108.8}
{"angle": "C4-N5-C6", "value_degrees": 114.4}
{"angle": "N5-C6-O7", "value_degrees": 107.2}
{"angle": "N5-C6-N12", "value_degrees": 112.3}
{"angle": "O7-C6-N12", "value_degrees": 110.5}
{"angle": "C6-O7-C8", "value_degrees": 114.9}
{"angle": "O7-C8-F9", "value_degrees": 113.0}
{"angle": "O7-C8-F10", "value_degrees": 113.0}
{"angle": "O7-C8-F11", "value_degrees": 110.1}
{"angle": "F9-C8-F10", "value_degrees": 105.4}